Computed bond lengths and angles (isolated molecules, atoms numbered as in the SMILES, hydrogens last):

**CC(C)(C)CNc1ccc(S(N)(=O)=O)c(F)c1**

| bond | length (Å) |
| --- | --- |
| C1-C2 | 1.526 |
| C2-C3 | 1.528 |
| C2-C4 | 1.527 |
| C2-C5 | 1.530 |
| C5-N6 | 1.448 |
| N6-C7 | 1.375 |
| C7:C8 | 1.406 |
| C8:C9 | 1.380 |
| C9:C10 | 1.396 |
| C10-S11 | 1.751 |
| S11-N12 | 1.641 |
| S11=O13 | 1.426 |
| S11=O14 | 1.428 |
| C10:C15 | 1.386 |
| C15-F16 | 1.338 |
| C15:C17 | 1.380 |
| C17:C7 | 1.400 |

| angle | value (degrees) |
| --- | --- |
| C1-C2-C3 | 110.1 |
| C1-C2-C4 | 109.4 |
| C1-C2-C5 | 110.4 |
| C3-C2-C4 | 108.9 |
| C3-C2-C5 | 110.8 |
| C4-C2-C5 | 107.1 |
| C2-C5-N6 | 112.6 |
| C5-N6-C7 | 121.5 |
| N6-C7-C8 | 119.6 |
| N6-C7-C17 | 121.6 |
| C8-C7-C17 | 118.8 |
| C7-C8-C9 | 120.8 |
| C8-C9-C10 | 120.7 |
| C9-C10-S11 | 120.2 |

**CC(C)(C)CNc1cccc(CNc2ncon2)c1C(F)(F)F**

| bond | length (Å) |
| --- | --- |
| C1-C2 | 1.527 |
| C2-C3 | 1.529 |
| C2-C4 | 1.527 |
| C2-C5 | 1.531 |
| C5-N6 | 1.446 |
| N6-C7 | 1.377 |
| C7:C8 | 1.402 |
| C8:C9 | 1.382 |
| C9:C10 | 1.386 |
| C10:C11 | 1.393 |
| C11-C12 | 1.520 |
| C12-N13 | 1.452 |
| N13-C14 | 1.357 |
| C14:N15 | 1.382 |
| N15:C16 | 1.289 |
| C16:O17 | 1.325 |
| O17:N18 | 1.417 |
| C11:C19 | 1.406 |
| C19-C20 | 1.502 |
| C20-F21 | 1.353 |
| C20-F22 | 1.338 |
| C20-F23 | 1.342 |
| C19:C7 | 1.419 |
| N18:C14 | 1.312 |

| angle | value (degrees) |
| --- | --- |
| C1-C2-C3 | 110.0 |
| C1-C2-C4 | 109.5 |
| C1-C2-C5 | 110.3 |
| C3-C2-C4 | 108.9 |
| C3-C2-C5 | 110.9 |
| C4-C2-C5 | 107.2 |
| C2-C5-N6 | 111.9 |
| C5-N6-C7 | 121.7 |
| N6-C7-C8 | 120.0 |
| N6-C7-C19 | 121.5 |
| C8-C7-C19 | 118.4 |
| C7-C8-C9 | 120.6 |
| C8-C9-C10 | 120.7 |
| C9-C10-C11 | 120.6 |

**CC(C)(C)COC(=O)[C@H]1[C@H]([N+](=O)[O-])[C@]1(/C=N/O)Sc1ncsn1**

| bond | length (Å) |
| --- | --- |
| C1-C2 | 1.526 |
| C2-C3 | 1.527 |
| C2-C4 | 1.527 |
| C2-C5 | 1.519 |
| C5-O6 | 1.441 |
| O6-C7 | 1.334 |
| C7=O8 | 1.205 |
| C7-C9 | 1.489 |
| C9-C10 | 1.488 |
| C10-N11 | 1.472 |
| N11=O12 | 1.221 |
| N11-O13 | 1.220 |
| C10-C14 | 1.503 |
| C14-C15 | 1.485 |
| C15=N16 | 1.272 |
| N16-O17 | 1.392 |
| C14-S18 | 1.786 |
| S18-C19 | 1.749 |
| C19:N20 | 1.369 |
| N20:C21 | 1.306 |
| C21:S22 | 1.704 |
| S22:N23 | 1.651 |
| C14-C9 | 1.524 |
| N23:C19 | 1.314 |

| angle | value (degrees) |
| --- | --- |
| C1-C2-C3 | 110.1 |
| C1-C2-C4 | 109.8 |
| C1-C2-C5 | 110.2 |
| C3-C2-C4 | 109.8 |
| C3-C2-C5 | 110.0 |
| C4-C2-C5 | 106.9 |
| C2-C5-O6 | 108.6 |
| C5-O6-C7 | 115.0 |
| O6-C7-O8 | 124.9 |
| O6-C7-C9 | 110.4 |
| O8-C7-C9 | 124.6 |
| C7-C9-C10 | 118.7 |
| C7-C9-C14 | 118.7 |
| C10-C9-C14 | 59.9 |

**CC(C)(C)COC(=O)[C@H]1[C@H]([N+](=O)[O-])[C@@]1(/C=N\O)Sc1ncsn1**

| bond | length (Å) |
| --- | --- |
| C1-C2 | 1.527 |
| C2-C3 | 1.527 |
| C2-C4 | 1.526 |
| C2-C5 | 1.518 |
| C5-O6 | 1.443 |
| O6-C7 | 1.332 |
| C7=O8 | 1.205 |
| C7-C9 | 1.494 |
| C9-C10 | 1.493 |
| C10-N11 | 1.468 |
| N11=O12 | 1.221 |
| N11-O13 | 1.220 |
| C10-C14 | 1.507 |
| C14-C15 | 1.489 |
| C15=N16 | 1.275 |
| N16-O17 | 1.398 |
| C14-S18 | 1.794 |
| S18-C19 | 1.755 |
| C19:N20 | 1.369 |
| N20:C21 | 1.307 |
| C21:S22 | 1.702 |
| S22:N23 | 1.648 |
| C14-C9 | 1.516 |
| N23:C19 | 1.315 |

| angle | value (degrees) |
| --- | --- |
| C1-C2-C3 | 109.7 |
| C1-C2-C4 | 110.3 |
| C1-C2-C5 | 110.1 |
| C3-C2-C4 | 109.8 |
| C3-C2-C5 | 106.6 |
| C4-C2-C5 | 110.2 |
| C2-C5-O6 | 108.7 |
| C5-O6-C7 | 115.1 |
| O6-C7-O8 | 124.8 |
| O6-C7-C9 | 112.5 |
| O8-C7-C9 | 122.6 |
| C7-C9-C10 | 121.8 |
| C7-C9-C14 | 121.9 |
| C10-C9-C14 | 60.1 |

**CC(C)(C)COC(=O)[C@H]1[C@@H]([N+](=O)[O-])[C@]1(/C=N\O)Sc1ncsn1**

| bond | length (Å) |
| --- | --- |
| C1-C2 | 1.526 |
| C2-C3 | 1.527 |
| C2-C4 | 1.527 |
| C2-C5 | 1.519 |
| C5-O6 | 1.442 |
| O6-C7 | 1.334 |
| C7=O8 | 1.200 |
| C7-C9 | 1.505 |
| C9-C10 | 1.501 |
| C10-N11 | 1.464 |
| N11=O12 | 1.222 |
| N11-O13 | 1.220 |
| C10-C14 | 1.517 |
| C14-C15 | 1.489 |
| C15=N16 | 1.275 |
| N16-O17 | 1.400 |
| C14-S18 | 1.794 |
| S18-C19 | 1.754 |
| C19:N20 | 1.367 |
| N20:C21 | 1.309 |
| C21:S22 | 1.701 |
| S22:N23 | 1.645 |
| C14-C9 | 1.494 |
| N23:C19 | 1.315 |

| angle | value (degrees) |
| --- | --- |
| C1-C2-C3 | 110.1 |
| C1-C2-C4 | 109.8 |
| C1-C2-C5 | 110.3 |
| C3-C2-C4 | 109.8 |
| C3-C2-C5 | 110.0 |
| C4-C2-C5 | 106.8 |
| C2-C5-O6 | 108.6 |
| C5-O6-C7 | 115.1 |
| O6-C7-O8 | 125.3 |
| O6-C7-C9 | 109.3 |
| O8-C7-C9 | 125.3 |
| C7-C9-C10 | 120.6 |
| C7-C9-C14 | 121.1 |
| C10-C9-C14 | 60.9 |

**CC(C)(C)COC(=O)c1ccc(NO)o1**

| bond | length (Å) |
| --- | --- |
| C1-C2 | 1.526 |
| C2-C3 | 1.527 |
| C2-C4 | 1.526 |
| C2-C5 | 1.520 |
| C5-O6 | 1.437 |
| O6-C7 | 1.344 |
| C7=O8 | 1.205 |
| C7-C9 | 1.459 |
| C9:C10 | 1.360 |
| C10:C11 | 1.427 |
| C11:C12 | 1.360 |
| C12-N13 | 1.393 |
| N13-O14 | 1.418 |
| C12:O15 | 1.342 |
| O15:C9 | 1.373 |

| angle | value (degrees) |
| --- | --- |
| C1-C2-C3 | 109.7 |
| C1-C2-C4 | 110.1 |
| C1-C2-C5 | 110.1 |
| C3-C2-C4 | 109.7 |
| C3-C2-C5 | 107.0 |
| C4-C2-C5 | 110.1 |
| C2-C5-O6 | 108.7 |
| C5-O6-C7 | 114.7 |
| O6-C7-O8 | 124.6 |
| O6-C7-C9 | 110.3 |
| O8-C7-C9 | 125.1 |
| C7-C9-C10 | 133.5 |
| C7-C9-O15 | 116.6 |
| C10-C9-O15 | 110.0 |